Calculated reaction enthalpies from bond strengths (isolated molecules, 298.15 K, bond dissociation enthalpies in kcal/mol, ±0.5 kcal/mol):

CCCOC(=O)CCO + OO (hydrogen peroxide) -> CCCOC(=O)CC(O)O + O (water)
Broken: C-H in CCCOC(=O)CCO 95.0, O-O in OO (hydrogen peroxide) 50.1
Formed: C-O in CCCOC(=O)CC(O)O 99.3, H-O in O (water) 118.6
ΔH = 145.1 - 217.9 = -72.8 kcal/mol